## Tautomeric equilibria, computed (gas phase, 298.15 K, ±0.016 to 0.04 eV)

tautomer A: tautomer B; ΔH (A to B) (eV); ΔG (A to B) (eV)
O=C(O)C1Cc2nnccc2NC1NCC1CCCCCO1: OC(O)=C1Cc2nnccc2NC1NCC1CCCCCO1; 0.952; 0.940
O=C(O)C1Cc2nnccc2NC1NCC1CCCCCO1: OC(O)=C1CC2=NNC=CC2=NC1NCC1CCCCCO1; 1.220; 1.200
O=C(O)C1Cc2nnccc2NC1NCC1CCCCCO1: O=C(O)C1CC2=NNC=CC2=NC1NCC1CCCCCO1; 0.327; 0.323
CSc1cccc(NC(=O)CC=O)c1: CSc1cccc(NC(=O)C=CO)c1; -0.087; -0.049
CSc1cccc(NC(=O)CC=O)c1: CSc1cccc(N=C(O)CC=O)c1; 0.519; 0.529
CSc1cccc(NC(=O)CC=O)c1: CSc1cccc(N=C(O)C=CO)c1; 0.406; 0.454
CSc1cccc(NC(=O)CC=O)c1: CSc1cccc(NC(O)=CC=O)c1; 0.204; 0.248
CS(=O)(=O)C(N)C(=O)NCCc1ccccc1: CS(=O)(=O)C(N)C(O)=NCCc1ccccc1; 0.627; 0.619
CS(=O)(=O)C(N)C(=O)NCCc1ccccc1: CS(=O)(=O)C(=N)C(O)NCCc1ccccc1; 1.330; 1.289
CS(=O)(=O)C(N)C(=O)NCCc1ccccc1: CS(=O)(=O)C(N)=C(O)NCCc1ccccc1; 0.636; 0.630
C#CCC1C=C(O)C1: C#CCC1CC(=O)C1; -0.632; -0.633
CCc1cc(C(F)(F)F)cc(OC(C)=O)n1: C=C(O)OC1=CC(C(F)(F)F)=CC(=CC)N1; 2.007; 2.001
CCc1cc(C(F)(F)F)cc(OC(C)=O)n1: C=C(O)Oc1cc(C(F)(F)F)cc(CC)n1; 0.895; 0.945
CCc1ccc2nc(C(N)=O)[nH]c2c1: CCc1ccc2[nH]c(C(N)=O)nc2c1; 0.008; 0.009
CCc1ccc2nc(C(N)=O)[nH]c2c1: CCc1ccc2[nH]c(C(=N)O)nc2c1; 0.531; 0.553
CCc1ccc2nc(C(N)=O)[nH]c2c1: CCc1ccc2c(c1)=NC(C(N)=O)N=2; 1.602; 1.608
CCc1ccc2nc(C(N)=O)[nH]c2c1: CCc1ccc2c(c1)=NC(=C(N)O)N=2; 1.032; 1.054